## Computed conformers of NN[C@@H]1[C@@H](CCO)C[C@@H](N)[C@@H]1F (gas phase, atoms numbered as in the SMILES, hydrogens last, from a machine-learned potential, ±0.1 kcal/mol)

conformer  shape                                                                                          energy above the lowest (kcal/mol)
1          H13-N1-N2-C3 -87°; N1-N2-C3-C4 177°; C3-C4-C5-C6 -68°; C4-C5-C6-O7 69°; C5-C6-O7-H22 -67°      0.00
2          H13-N1-N2-C3 95°; N1-N2-C3-C4 -75°; C3-C4-C5-C6 -77°; C4-C5-C6-O7 67°; C5-C6-O7-H22 170°       3.82
3          H13-N1-N2-C3 -80°; N1-N2-C3-C4 57°; C3-C4-C5-C6 -63°; C4-C5-C6-O7 -58°; C5-C6-O7-H22 177°      3.90
4          H13-N1-N2-C3 155°; N1-N2-C3-C4 178°; C3-C4-C5-C6 50°; C4-C5-C6-O7 174°; C5-C6-O7-H22 63°       4.26
5          H13-N1-N2-C3 -84°; N1-N2-C3-C4 -73°; C3-C4-C5-C6 -176°; C4-C5-C6-O7 -179°; C5-C6-O7-H22 -179°  4.41